Computed electron affinities of radicals (gas phase, 298.15 K, from a machine-learned potential, ±1.8 kJ/mol)

| radical | anion | electron affinity (kJ/mol) |
| --- | --- | --- |
| [O]c1c[nH]c(F)n1 | [O-]c1c[nH]c(F)n1 | 176.8 |
| OC1=C[N]C(F)=N1 | Oc1c[n-]c(F)n1 | 231.9 |
| [O]c1c[nH]c(O)n1 | [O-]c1c[nH]c(O)n1 | 147.0 |
| OC1=C[N]C(O)=N1 | Oc1c[n-]c(O)n1 | 191.8 |
| [O]c1nc(O)c[nH]1 | [O-]c1nc(O)c[nH]1 | 183.7 |
| [O]c1c[nH]c(S)n1 | [O-]c1c[nH]c(S)n1 | 172.8 |
| OC1=C[N]C(S)=N1 | Oc1c[n-]c(S)n1 | 216.0 |
| Oc1c[nH]c([S])n1 | Oc1c[nH]c([S-])n1 | 223.9 |
| [O]c1c[nH]cn1 | [O-]c1c[nH]cn1 | 155.5 |
| OC1=C[N]C=N1 | Oc1c[n-]cn1 | 217.3 |
| [O]c1nc(Cl)c[nH]1 | [O-]c1nc(Cl)c[nH]1 | 227.1 |
| OC1=NC(Cl)=C[N]1 | Oc1nc(Cl)c[n-]1 | 249.6 |
| [O]c1nc(S)c[nH]1 | [O-]c1nc(S)c[nH]1 | 212.1 |
| Oc1nc([S])c[nH]1 | Oc1nc([S-])c[nH]1 | 181.1 |
| OC1=NC(S)=C[N]1 | Oc1nc(S)c[n-]1 | 231.5 |
| [O]c1ncc[nH]1 | [O-]c1ncc[nH]1 | 194.5 |
| OC1=NC=C[N]1 | Oc1ncc[n-]1 | 221.9 |
| [S]c1nc(Cl)c[nH]1 | [S-]c1nc(Cl)c[nH]1 | 255.2 |
| SC1=NC(Cl)=C[N]1 | Sc1nc(Cl)c[n-]1 | 269.6 |
| [S]c1ncc[nH]1 | [S-]c1ncc[nH]1 | 228.5 |
| SC1=NC=C[N]1 | Sc1ncc[n-]1 | 244.9 |
| C1=NC(C2CC2)=C[N]1 | c1nc(C2CC2)c[n-]1 | 225.2 |